# Isomers, calculated (isolated molecules, 298.15 K)

## C13H19N3OS (±0.03 eV)

| isomer | enthalpy above the lowest of these (eV) |
| --- | --- |
| CCc1cnc(C(=O)N/C=N/C2CCCCC2)s1 | 0.000 |
| CCN(C(=O)N[C@@H]1CCCCS1)c1cccnc1 | 0.111 |
| CC(=O)N[C@@H]1CNCC[C@@H](Sc2ccncc2)C1 | 0.507 |
| c1cc(CCO[C@@H]2CCN[C@H]3CCS[C@H]32)cnn1 | 2.060 |

## C17H30F2N2O (±0.014 eV)

| isomer | enthalpy above the lowest of these (eV) |
| --- | --- |
| FC(F)N1CC[C@@H]2NCC[C@]2(COC2CCCCCCC2)C1 | 0.000 |
| FC(F)N1CC[C@@H]2NCC[C@@]2(COC2CCCCCCC2)C1 | 0.114 |